## Conformers (calculated, gas phase, atoms numbered as in the SMILES, hydrogens last, machine-learned potential, ±0.1 kcal/mol)

### C[C@@H]1C[C@H]1C(=O)[C@@H](OCCl)c1c(O)c[nH]c1P(C)C

conformer: shape | energy above the lowest (kcal/mol)
1: C3-C4-C5-O6 27°; C4-C5-C7-O8 147°; C5-C7-O8-C9 -94°; C7-O8-C9-Cl10 66°; C5-C7-C11-C12 -61°; hydrogen bond O13-H···O6 1.91 Å | 0.00
2: C3-C4-C5-O6 21°; C4-C5-C7-O8 -26°; C5-C7-O8-C9 -70°; C7-O8-C9-Cl10 -74°; C5-C7-C11-C12 71°; hydrogen bond O13-H···O6 1.99 Å | 0.53
3: C3-C4-C5-O6 24°; C4-C5-C7-O8 -21°; C5-C7-O8-C9 -160°; C7-O8-C9-Cl10 76°; C5-C7-C11-C12 75°; hydrogen bond O13-H···O6 1.97 Å | 1.21
4: C3-C4-C5-O6 24°; C4-C5-C7-O8 -180°; C5-C7-O8-C9 -72°; C7-O8-C9-Cl10 -73°; C5-C7-C11-C12 98° | 1.56
5: C3-C4-C5-O6 27°; C4-C5-C7-O8 147°; C5-C7-O8-C9 95°; C7-O8-C9-Cl10 91°; C5-C7-C11-C12 -45°; hydrogen bond O13-H···O6 1.88 Å | 1.67

### C[C@@H]1C[C@H]1C(=O)[C@H](OCCl)c1c(O)c[nH]c1P(C)C

1: C3-C4-C5-O6 30°; C4-C5-C7-O8 -144°; C5-C7-O8-C9 -170°; C7-O8-C9-Cl10 -67°; C5-C7-C11-C12 62°; hydrogen bond O13-H···O6 1.92 Å | 0.00
2: C3-C4-C5-O6 29°; C4-C5-C7-O8 -145°; C5-C7-O8-C9 -178°; C7-O8-C9-Cl10 -170°; C5-C7-C11-C12 64°; hydrogen bond O13-H···O6 1.96 Å | 5.86
3: C3-C4-C5-O6 28°; C4-C5-C7-O8 -143°; C5-C7-O8-C9 -177°; C7-O8-C9-Cl10 -167°; C5-C7-C11-C12 62°; hydrogen bond O13-H···O6 1.93 Å | 5.87
4: C3-C4-C5-O6 33°; C4-C5-C7-O8 -176°; C5-C7-O8-C9 70°; C7-O8-C9-Cl10 71°; C5-C7-C11-C12 -92° | 6.14
5: C3-C4-C5-O6 35°; C4-C5-C7-O8 24°; C5-C7-O8-C9 75°; C7-O8-C9-Cl10 75°; C5-C7-C11-C12 56° | 7.66

### C[C@@H]1C[C@@H]1[C@@H](B(O)O)N(C(=O)O)[C@H]1S[C@@H](C=O)CC[C@H]1C(N)=O

1: C3-C4-C5-B6 75°; C4-C5-B6-O7 144°; C5-B6-O7-H32 175°; C5-B6-O8-H33 -176°; C4-C5-N9-C10 -64°; N9 on C13 equatorial; C16 on C15 equatorial; C21 on C20 axial | 0.00
2: C3-C4-C5-B6 81°; C4-C5-B6-O7 -105°; C5-B6-O7-H32 0°; C5-B6-O8-H33 -1°; C4-C5-N9-C10 -52°; N9 on C13 equatorial; C16 on C15 equatorial; C21 on C20 axial; hydrogen bond O8-H···O11 1.88 Å | 0.56
3: C3-C4-C5-B6 85°; C4-C5-B6-O7 -25°; C5-B6-O7-H32 -178°; C5-B6-O8-H33 -180°; C4-C5-N9-C10 -59°; N9 on C13 equatorial; C16 on C15 equatorial; C21 on C20 axial; hydrogen bond N22-H···O11 1.90 Å | 1.50

### C[C@@H]1C[C@@H]1[C@H](B(O)O)N(C(=O)O)[C@@H]1S[C@@H](C=O)CC[C@@H]1C(N)=O

1: C3-C4-C5-B6 -144°; C4-C5-B6-O7 -174°; C5-B6-O7-H32 -4°; C5-B6-O8-H33 -5°; C4-C5-N9-C10 79°; N9 on C13 equatorial; C16 on C15 axial; C21 on C20 axial | 0.00
2: C3-C4-C5-B6 -167°; C4-C5-B6-O7 30°; C5-B6-O7-H32 177°; C5-B6-O8-H33 8°; C4-C5-N9-C10 64°; hydrogen bond O8-H···O23 1.85 Å | 2.30
3: C3-C4-C5-B6 -150°; C4-C5-B6-O7 18°; C5-B6-O7-H32 -9°; C5-B6-O8-H33 7°; C4-C5-N9-C10 75°; N9 on C13 equatorial; C16 on C15 axial; C21 on C20 axial | 2.91
4: C3-C4-C5-B6 -161°; C4-C5-B6-O7 22°; C5-B6-O7-H32 174°; C5-B6-O8-H33 -178°; C4-C5-N9-C10 -112°; hydrogen bond N22-H···O11 2.22 Å | 4.13
5: C3-C4-C5-B6 -158°; C4-C5-B6-O7 20°; C5-B6-O7-H32 -2°; C5-B6-O8-H33 -2°; C4-C5-N9-C10 -94° | 10.38

### C[C@@H]1C[C@H]1[C@@H](B(O)O)N(C(=O)O)[C@@H]1S[C@@H](C=O)CC[C@@H]1C(N)=O

1: C3-C4-C5-B6 154°; C4-C5-B6-O7 168°; C5-B6-O7-H32 -11°; C5-B6-O8-H33 -176°; C4-C5-N9-C10 -81°; hydrogen bond O7-H···O23 1.86 Å | 0.00
2: C3-C4-C5-B6 40°; C4-C5-B6-O7 177°; C5-B6-O7-H32 178°; C5-B6-O8-H33 9°; C4-C5-N9-C10 -89°; N9 on C13 equatorial; C16 on C15 axial; C21 on C20 axial | 1.60
3: C3-C4-C5-B6 40°; C4-C5-B6-O7 175°; C5-B6-O7-H32 178°; C5-B6-O8-H33 -175°; C4-C5-N9-C10 -85°; N9 on C13 equatorial; C16 on C15 axial; C21 on C20 axial; hydrogen bond N22-H···O11 1.88 Å | 3.75
4: C3-C4-C5-B6 167°; C4-C5-B6-O7 -174°; C5-B6-O7-H32 -163°; C5-B6-O8-H33 169°; C4-C5-N9-C10 113°; N9 on C13 equatorial; C16 on C15 axial; C21 on C20 axial | 6.21
5: C3-C4-C5-B6 49°; C4-C5-B6-O7 80°; C5-B6-O7-H32 -3°; C5-B6-O8-H33 -11°; C4-C5-N9-C10 -56° | 8.77

### C[C@@H]1C[C@@H]1[C@H](O)c1c[nH]c(/C=C/c2ccccc2)c1C(N)=O

1: C3-C4-C5-O6 -148°; C4-C5-O6-H31 -74°; C4-C5-C7-C8 10°; N9-C10-C11-C12 7°; C11-C12-C13-C14 6°; hydrogen bond N21-H···O6 1.91 Å | 0.00
2: C3-C4-C5-O6 -149°; C4-C5-O6-H31 -74°; C4-C5-C7-C8 10°; N9-C10-C11-C12 10°; C11-C12-C13-C14 -169°; hydrogen bond N21-H···O6 1.92 Å | 0.04
3: C3-C4-C5-O6 -145°; C4-C5-O6-H31 -177°; C4-C5-C7-C8 -116°; N9-C10-C11-C12 3°; C11-C12-C13-C14 -178°; hydrogen bond N21-H···O6 1.91 Å | 0.49
4: C3-C4-C5-O6 -149°; C4-C5-O6-H31 -68°; C4-C5-C7-C8 -113°; N9-C10-C11-C12 25°; C11-C12-C13-C14 12°; hydrogen bond O6-H···O22 1.88 Å | 0.87
5: C3-C4-C5-O6 -148°; C4-C5-O6-H31 -58°; C4-C5-C7-C8 -101°; N9-C10-C11-C12 -27°; C11-C12-C13-C14 168°; hydrogen bond O6-H···O22 1.92 Å | 1.99